# Isomers (calculated, gas phase, 298.15 K)

## C12H17ClNP (±0.03 eV)

isomer: relative enthalpy (eV)
CN(/C=C/P(C)C)Cc1ccc(Cl)cc1: 0.000
CN(/C=C/c1ccc(Cl)cc1)CP(C)C: 0.034
C#C[C@]1(P(C)C)CCC[C@](Cl)(C#C)NC1: 2.814

## C7H13NO3 (±0.009 eV)

O=[N+]([O-])[C@@H]1CC[C@@H](CO)CC1: 0.000
O=[N+]([O-])[C@@H]1CC[C@H](CO)CC1: 0.063

## C6H7N3O3 (±0.02 eV)

COC(=O)c1ncc(C(N)=O)[nH]1: 0.000
COC(=O)c1cnn(C(C)=O)n1: 1.598

## C5H5FN2O (±0.008 eV)

N#CCCC(=O)/N=C/F: 0.000
N#CCCC(=O)/N=C\F: 0.008

## C13H13NO (±0.03 eV)

N#CC[C@H]1CC[C@H](c2ccccc2)C1=O: 0.000
c1ccc(COCc2ccncc2)cc1: 0.568
N#Cc1ccc([C@H](C=O)CC2CC2)cc1: 1.195
C#CC[C@H](CO)Cc1ccc(C#N)cc1: 1.846

## C16H15N3O2S (±0.014 eV)

C=Cc1c(SC)ccc(C(C)=O)c1/C=N/c1cc(O)ncn1: 0.000
C=Cc1c(SC)ccc(C(C)=O)c1/C=N\c1cc(O)ncn1: 0.122

## C5H7F2N3S (±0.02 eV)

Cc1sc(NC(F)F)nc1N: 0.000
NCSc1ccn(C(F)F)n1: 0.983
CN(C)C(F)(F)c1csnn1: 1.463

## C10H11NOS (±0.02 eV)

CSc1c[nH]c2cc(CO)ccc12: 0.000
CSc1ccc2c(CO)c[nH]c2c1: 0.011
CSc1ccc2cc(CN)oc2c1: 0.280
COc1ccc2c(SC)c[nH]c2c1: 0.289
CSc1cc2ccc(CN)cc2o1: 0.349
CN(C)c1cc2ccc(S)cc2o1: 0.484
COc1c[nH]c2cc(SC)ccc12: 0.493
CN(C)c1ccc2cc(S)oc2c1: 0.692